## Conformers (calculated, isolated molecules, atoms numbered as in the SMILES, hydrogens last, ±0.4 kJ/mol)

### NNc1ccc(C=O)cc1

conformer: shape, relative energy (kJ/mol)
1: H11-N1-N2-C3 82°; N1-N2-C3-C4 161°; C5-C6-C7-O8 180°, 0.0
2: H11-N1-N2-C3 94°; N1-N2-C3-C4 21°; C5-C6-C7-O8 -180°, 2.5

18
NNc1ccc(C=O)cc1 conformer 1, 0.0 kJ/mol
N 2.477 1.039 1.963
N 2.066 1.132 0.623
C 0.898 0.530 0.187
C 0.315 0.969 -1.011
C -0.823 0.354 -1.494
C -1.410 -0.708 -0.802
C -2.620 -1.349 -1.333
O -3.198 -2.276 -0.809
C -0.831 -1.143 0.389
C 0.311 -0.535 0.884
H 2.948 0.155 2.098
H 1.673 1.067 2.583
H 2.227 2.055 0.258
H 0.768 1.790 -1.553
H -1.269 0.698 -2.419
H -2.993 -0.921 -2.282
H -1.290 -1.967 0.917
H 0.752 -0.890 1.803

18
NNc1ccc(C=O)cc1 conformer 2, 2.5 kJ/mol
N -1.709 -1.587 2.206
N -1.907 -1.062 0.914
C -0.818 -0.434 0.320
C 0.493 -0.684 0.727
C 1.541 -0.072 0.056
C 1.310 0.788 -1.015
C 2.441 1.424 -1.700
O 2.342 2.189 -2.637
C -0.006 1.036 -1.417
C -1.058 0.435 -0.759
H -1.996 -0.922 2.915
H -2.265 -2.424 2.298
H -2.775 -0.566 0.780
H 0.669 -1.348 1.558
H 2.560 -0.263 0.370
H 3.436 1.157 -1.299
H -0.180 1.708 -2.246
H -2.077 0.625 -1.070

### O=C(CCCl)[C@H](O)Cl

1: O1-C2-C3-C4 -58°; C2-C3-C4-Cl5 -64°; O1-C2-C6-O7 11°; C2-C6-O7-H14 -21°; hydrogen bond O7-H···O1 2.06 Å, 0.0
2: O1-C2-C3-C4 10°; C2-C3-C4-Cl5 -179°; O1-C2-C6-O7 16°; C2-C6-O7-H14 -24°; hydrogen bond O7-H···O1 2.07 Å, 1.2
3: O1-C2-C3-C4 -149°; C2-C3-C4-Cl5 59°; O1-C2-C6-O7 9°; C2-C6-O7-H14 -19°; hydrogen bond O7-H···O1 2.02 Å, 1.4
4: O1-C2-C3-C4 105°; C2-C3-C4-Cl5 -59°; O1-C2-C6-O7 18°; C2-C6-O7-H14 -26°; hydrogen bond O7-H···O1 2.05 Å, 13.4

14
O=C(CCCl)[C@H](O)Cl conformer 1, 0.0 kJ/mol
O 1.250 0.747 -0.933
C 0.290 0.109 -0.567
C -0.757 0.677 0.359
C -0.113 1.128 1.654
Cl 0.584 -0.280 2.511
C 0.131 -1.317 -1.072
O 1.245 -1.757 -1.708
Cl -1.319 -1.211 -2.182
H -1.207 1.540 -0.136
H -1.540 -0.054 0.552
H 0.703 1.818 1.466
H -0.838 1.578 2.323
H -0.168 -2.009 -0.291
H 1.739 -0.967 -1.974

14
O=C(CCCl)[C@H](O)Cl conformer 2, 1.2 kJ/mol
O 0.181 -1.100 -1.192
C 0.296 -0.490 -0.153
C -0.261 0.885 0.077
C -1.179 1.312 -1.046
Cl -1.781 2.962 -0.743
C 1.057 -1.162 0.990
O 1.792 -2.214 0.548
Cl -0.254 -1.665 2.154
H 0.584 1.574 0.163
H -0.776 0.906 1.037
H -0.665 1.324 -2.000
H -2.044 0.661 -1.119
H 1.680 -0.476 1.555
H 1.370 -2.516 -0.271

14
O=C(CCCl)[C@H](O)Cl conformer 3, 1.4 kJ/mol
O 0.436 1.137 -1.744
C 0.157 0.420 -0.811
C -0.991 0.719 0.119
C -0.797 0.250 1.545
Cl 0.655 1.004 2.265
C 0.968 -0.867 -0.643
O 2.030 -0.893 -1.486
Cl -0.240 -2.196 -1.000
H -1.872 0.218 -0.292
H -1.166 1.792 0.080
H -1.640 0.540 2.163
H -0.665 -0.826 1.609
H 1.287 -1.052 0.376
H 1.839 -0.245 -2.182

14
O=C(CCCl)[C@H](O)Cl conformer 4, 13.4 kJ/mol
O -1.855 0.519 -0.307
C -0.731 0.082 -0.380
C 0.487 0.971 -0.420
C 1.293 1.034 0.870
Cl 0.303 1.630 2.222
C -0.574 -1.438 -0.499
O -1.738 -2.018 -0.892
Cl -0.057 -2.003 1.155
H 0.138 1.969 -0.678
H 1.154 0.615 -1.211
H 1.676 0.062 1.160
H 2.117 1.731 0.749
H 0.235 -1.735 -1.159
H -2.446 -1.419 -0.610

### CC(=O)[C@H]1CCCS[C@H]2[C@H]1c1nnc(Br)nc1S[C@@H]2O

1: C1-C2-C4-C5 15°; S18-C19-O20-H34 -174°, 0.0
2: C1-C2-C4-C5 78°; S18-C19-O20-H34 -163°, 1.9
3: C1-C2-C4-C5 19°; S18-C19-O20-H34 62°, 7.5
4: C1-C2-C4-C5 12°; S18-C19-O20-H34 -171°, 12.6

### CC(=O)[C@H]1CCCS[C@@H]2[C@H]1c1nnc(Br)nc1S[C@H]2O

1: C1-C2-C4-C5 11°; S18-C19-O20-H34 -50°, 0.0
2: C1-C2-C4-C5 7°; S18-C19-O20-H34 -46°, 4.4
3: C1-C2-C4-C5 62°; S18-C19-O20-H34 -49°, 11.2